Bond dissociation enthalpy by substituent (computed, isolated molecules, 298.15 K, machine-learned potential, ±0.5 kcal/mol):

| substituent | molecule | product | bond dissociation enthalpy (kcal/mol) |
| --- | --- | --- | --- |
| benzyl | CC(C)(C)CCCCCc1ccccc1 | CC(C)(C)C[CH]CCCc1ccccc1 + [H] | 97.4 |
| hydroxy | CC(C)(C)CCCCO | CC(C)(C)C[CH]CCO + [H] | 97.7 |
| ethyl | CCCCCCC(C)(C)C | CCCC[CH]CC(C)(C)C + [H] | 98.4 |
| methylsulfonyl | CC(C)(C)CCCCS(C)(=O)=O | CC(C)(C)C[CH]CCS(C)(=O)=O + [H] | 98.5 |
| fluoro | CC(C)(C)CCCCF | CC(C)(C)C[CH]CCF + [H] | 98.7 |
| cyclopropyl | CC(C)(C)CCCCC1CC1 | CC(C)(C)C[CH]CCC1CC1 + [H] | 98.7 |
| bromo | CC(C)(C)CCCCBr | CC(C)(C)C[CH]CCBr + [H] | 98.7 |
| chloro | CC(C)(C)CCCCCl | CC(C)(C)C[CH]CCCl + [H] | 98.8 |

| substituent | molecule | product | bond dissociation enthalpy (kcal/mol) |
| --- | --- | --- | --- |
| vinyl | C=CCC(O)(C#N)CC | C=C[CH]C(O)(C#N)CC + [H] | 91.0 |
| 4-cyanophenyl | CCC(O)(C#N)Cc1ccc(C#N)cc1 | CCC(O)(C#N)[CH]c1ccc(C#N)cc1 + [H] | 91.8 |
| dihydroxyboryl | CCC(O)(C#N)CB(O)O | CCC(O)(C#N)[CH]B(O)O + [H] | 97.5 |
| trimethylsilyl | CCC(O)(C#N)C[Si](C)(C)C | CCC(O)(C#N)[CH][Si](C)(C)C + [H] | 99.6 |
| ethyl | CCCC(O)(C#N)CC | CC[CH]C(O)(C#N)CC + [H] | 100.0 |
| H | CCC(C)(O)C#N | [CH2]C(O)(C#N)CC + [H] | 103.4 |

| substituent | molecule | product | bond dissociation enthalpy (kcal/mol) |
| --- | --- | --- | --- |
| methylthio | CSC(CN)CS | CSC(C[NH])CS + [H] | 99.3 |
| 4-chlorophenyl | NCC(CS)c1ccc(Cl)cc1 | [NH]CC(CS)c1ccc(Cl)cc1 + [H] | 99.4 |
| H | NCCCS | [NH]CCCS + [H] | 100.0 |
| 2-thienyl | NCC(CS)c1cccs1 | [NH]CC(CS)c1cccs1 + [H] | 100.4 |
| cyano | N#CC(CN)CS | N#CC(C[NH])CS + [H] | 100.4 |
| chloro | NCC(Cl)CS | [NH]CC(Cl)CS + [H] | 100.6 |
| trifluoromethyl | NCC(CS)C(F)(F)F | [NH]CC(CS)C(F)(F)F + [H] | 100.8 |
| 2-hydroxyethyl | NCC(CS)CCO | [NH]CC(CS)CCO + [H] | 101.5 |